**Calculated conformers (isolated molecules, atoms numbered as in the SMILES, hydrogens last, from a machine-learned potential, ±0.4 kJ/mol)**

**CCO[C@H]1CCC[C@H](S(N)(=O)=O)C[C@H](CCO)C1**

conformer	shape	energy above the lowest (kJ/mol)
1	C1-C2-O3-C4 171°; C2-O3-C4-C5 73°; C7-C8-S9-N10 63°; C8-S9-N10-H32 -120°; C13-C14-C15-C16 174°; hydrogen bond O17-H···O3 1.94 Å	0.0
2	C1-C2-O3-C4 -176°; C2-O3-C4-C5 84°; C7-C8-S9-N10 61°; C8-S9-N10-H32 119°; C13-C14-C15-C16 175°	10.4
3	C1-C2-O3-C4 -179°; C2-O3-C4-C5 152°; C7-C8-S9-N10 62°; C8-S9-N10-H32 -117°; C13-C14-C15-C16 175°	11.4
4	C1-C2-O3-C4 -177°; C2-O3-C4-C5 84°; C7-C8-S9-N10 60°; C8-S9-N10-H32 -119°; C13-C14-C15-C16 173°	13.7
5	C1-C2-O3-C4 175°; C2-O3-C4-C5 64°; C7-C8-S9-N10 60°; C8-S9-N10-H32 -116°; C13-C14-C15-C16 67°	14.3

**CCO[C@H]1CCC[C@@H](S(N)(=O)=O)C[C@H](CCO)C1**

conformer	shape	energy above the lowest (kJ/mol)
1	C1-C2-O3-C4 -169°; C2-O3-C4-C5 166°; C7-C8-S9-N10 -63°; C8-S9-N10-H32 -109°; C13-C14-C15-C16 -88°; hydrogen bond O17-H···O12 2.00 Å	0.0
2	C1-C2-O3-C4 171°; C2-O3-C4-C5 68°; C7-C8-S9-N10 -65°; C8-S9-N10-H32 125°; C13-C14-C15-C16 -55°	11.4
3	C1-C2-O3-C4 -177°; C2-O3-C4-C5 81°; C7-C8-S9-N10 -180°; C8-S9-N10-H32 127°; C13-C14-C15-C16 55°	14.7
4	C1-C2-O3-C4 84°; C2-O3-C4-C5 83°; C7-C8-S9-N10 62°; C8-S9-N10-H32 116°; C13-C14-C15-C16 173°	14.9
5	C1-C2-O3-C4 179°; C2-O3-C4-C5 156°; C7-C8-S9-N10 -177°; C8-S9-N10-H32 127°; C13-C14-C15-C16 61°	15.6

**C=CCN/C=C/C(F)(F)F**

conformer	shape	energy above the lowest (kJ/mol)
1	C1-C2-C3-N4 120°; C2-C3-N4-C5 177°; C3-N4-C5-C6 -11°; C5-C6-C7-F8 -127°	0.0
2	C1-C2-C3-N4 -2°; C2-C3-N4-C5 -77°; C3-N4-C5-C6 -1°; C5-C6-C7-F8 -122°	1.2
3	C1-C2-C3-N4 -13°; C2-C3-N4-C5 176°; C3-N4-C5-C6 -12°; C5-C6-C7-F8 114°	2.4
4	C1-C2-C3-N4 -130°; C2-C3-N4-C5 79°; C3-N4-C5-C6 -10°; C5-C6-C7-F8 0°	2.6
5	C1-C2-C3-N4 -126°; C2-C3-N4-C5 -74°; C3-N4-C5-C6 -12°; C5-C6-C7-F8 -125°	2.6

**C=CCN/C=C\C(F)(F)F**

conformer	shape	energy above the lowest (kJ/mol)
1	C1-C2-C3-N4 2°; C2-C3-N4-C5 -79°; C3-N4-C5-C6 160°; C5-C6-C7-F8 -133°	0.0
2	C1-C2-C3-N4 -122°; C2-C3-N4-C5 -158°; C3-N4-C5-C6 -160°; C5-C6-C7-F8 126°	3.0
3	C1-C2-C3-N4 -121°; C2-C3-N4-C5 -85°; C3-N4-C5-C6 159°; C5-C6-C7-F8 113°	3.2
4	C1-C2-C3-N4 -121°; C2-C3-N4-C5 67°; C3-N4-C5-C6 -163°; C5-C6-C7-F8 -108°	3.9
5	C1-C2-C3-N4 -7°; C2-C3-N4-C5 159°; C3-N4-C5-C6 159°; C5-C6-C7-F8 -125°	4.4

**C#CCC[C@H](N=O)NC(C)=O**

conformer	shape	energy above the lowest (kJ/mol)
1	C2-C3-C4-C5 -179°; C3-C4-C5-N6 -171°; C4-C5-N6-O7 -117°; C4-C5-N8-C9 -104°; C5-N8-C9-C10 -170°	0.0
2	C2-C3-C4-C5 -60°; C3-C4-C5-N6 -63°; C4-C5-N6-O7 -123°; C4-C5-N8-C9 -81°; C5-N8-C9-C10 -176°	3.3
3	C2-C3-C4-C5 -180°; C3-C4-C5-N6 -67°; C4-C5-N6-O7 -121°; C4-C5-N8-C9 -82°; C5-N8-C9-C10 -176°	3.3
4	C2-C3-C4-C5 70°; C3-C4-C5-N6 63°; C4-C5-N6-O7 -118°; C4-C5-N8-C9 -74°; C5-N8-C9-C10 174°	4.0
5	C2-C3-C4-C5 58°; C3-C4-C5-N6 -169°; C4-C5-N6-O7 -128°; C4-C5-N8-C9 -159°; C5-N8-C9-C10 16°	6.9

**COc1ccc(COC(=S)CCN)cc1**

conformer	shape	energy above the lowest (kJ/mol)
1	C1-O2-C3-C4 -179°; C5-C6-C7-O8 -61°; C6-C7-O8-C9 -82°; C7-O8-C9-S10 -7°; O8-C9-C11-C12 -104°	0.0
2	C1-O2-C3-C4 1°; C5-C6-C7-O8 -89°; C6-C7-O8-C9 -179°; C7-O8-C9-S10 0°; O8-C9-C11-C12 -77°	1.6
3	C1-O2-C3-C4 -1°; C5-C6-C7-O8 -104°; C6-C7-O8-C9 -174°; C7-O8-C9-S10 -2°; O8-C9-C11-C12 -71°	4.1
4	C1-O2-C3-C4 180°; C5-C6-C7-O8 76°; C6-C7-O8-C9 179°; C7-O8-C9-S10 2°; O8-C9-C11-C12 109°	4.2
5	C1-O2-C3-C4 1°; C5-C6-C7-O8 -94°; C6-C7-O8-C9 -175°; C7-O8-C9-S10 0°; O8-C9-C11-C12 -52°	4.7